Vibrations (calculated, gas phase, harmonic)

CC(C)C[C@@](N)(C#N)S(C)(=O)=O, C7H14N2O2S

Frequencies (harmonic, cm-1): 45, 56, 93, 127, 137, 178, 193, 206, 233, 241, 271, 280, 303, 331, 338, 350, 405, 412, 438, 462, 500, 549, 594, 722, 785, 791, 859, 896, 917, 933, 972, 980, 981, 986, 1041, 1118, 1162, 1182, 1206, 1226, 1285, 1327, 1351, 1363, 1374, 1386, 1403, 1412, 1428, 1460, 1464, 1485, 1496, 1503, 1512, 1522, 1666, 2288, 3029, 3033, 3035, 3056, 3063, 3091, 3102, 3108, 3117, 3130, 3167, 3182, 3488, 3578
Zero-point energy: 135.0 kcal/mol
Entropy at 298.15 K (vibrations below 60 cm^-1 counted as 60): 489.1 J/(mol K)
Rotational constants (GHz): 1.280, 0.593, 0.516

CC(=O)CCC(=N)OCc1ccccc1, C12H15NO2

Frequencies (harmonic, cm-1): 18, 27, 40, 57, 74, 94, 143, 159, 195, 241, 260, 281, 339, 377, 411, 470, 480, 503, 544, 586, 610, 628, 664, 711, 757, 770, 818, 852, 857, 866, 922, 935, 957, 993, 1000, 1008, 1013, 1018, 1022, 1050, 1067, 1088, 1107, 1124, 1173, 1194, 1200, 1221, 1241, 1255, 1260, 1328, 1358, 1362, 1376, 1383, 1406, 1433, 1467, 1469, 1471, 1484, 1488, 1511, 1537, 1634, 1658, 1704, 1778, 3038, 3041, 3058, 3062, 3099, 3107, 3110, 3114, 3161, 3174, 3178, 3187, 3196, 3207, 3518
Zero-point energy: 156.9 kcal/mol
Entropy at 298.15 K (vibrations below 60 cm^-1 counted as 60): 513.7 J/(mol K)
Rotational constants (GHz): 0.931, 0.417, 0.320

C=C(C#N)/C=C/C(C)(C)C, C9H13N

Frequencies (harmonic, cm-1): 39, 95, 99, 168, 183, 235, 280, 290, 299, 309, 310, 347, 368, 443, 475, 506, 627, 633, 731, 780, 800, 871, 928, 948, 950, 963, 964, 994, 1000, 1051, 1058, 1221, 1244, 1304, 1316, 1335, 1349, 1399, 1403, 1428, 1442, 1487, 1492, 1495, 1511, 1511, 1526, 1640, 1698, 2280, 3027, 3028, 3032, 3105, 3107, 3107, 3111, 3112, 3114, 3128, 3163, 3181, 3265
Zero-point energy: 123.4 kcal/mol
Entropy at 298.15 K (vibrations below 60 cm^-1 counted as 60): 432.6 J/(mol K)
Rotational constants (GHz): 2.275, 0.705, 0.610

COC[Si@@](CC(N)=O)(c1nn[nH]n1)[C@H](C#N)C(N)=O, C8H13N7O3Si

Frequencies (harmonic, cm-1): 32, 34, 53, 56, 63, 70, 78, 92, 102, 116, 129, 131, 144, 167, 195, 220, 233, 240, 289, 301, 372, 395, 424, 456, 478, 504, 520, 522, 552, 605, 612, 628, 629, 681, 722, 735, 750, 762, 779, 790, 812, 846, 899, 908, 964, 1027, 1030, 1060, 1084, 1103, 1140, 1155, 1158, 1171, 1178, 1184, 1197, 1214, 1230, 1235, 1278, 1286, 1334, 1382, 1398, 1404, 1451, 1467, 1486, 1494, 1498, 1515, 1652, 1667, 1732, 1759, 2280, 2977, 3004, 3021, 3061, 3066, 3073, 3125, 3144, 3425, 3537, 3651, 3673, 3684
Zero-point energy: 149.8 kcal/mol
Entropy at 298.15 K (vibrations below 60 cm^-1 counted as 60): 631.1 J/(mol K)
Rotational constants (GHz): 0.383, 0.328, 0.252